Conformers of N#Cc1cccc(C(=O)OCC2CC2)c1 (computed, gas phase, atoms numbered as in the SMILES, hydrogens last, from a machine-learned potential, ±0.004 eV)

conformer: shape | ΔE (eV)
1: C6-C7-C8-O9 2°; C7-C8-O10-C11 -178°; C8-O10-C11-C12 95°; O10-C11-C12-C13 -84° | 0.000
2: C6-C7-C8-O9 -2°; C7-C8-O10-C11 -180°; C8-O10-C11-C12 179°; O10-C11-C12-C13 151° | 0.005
3: C6-C7-C8-O9 178°; C7-C8-O10-C11 178°; C8-O10-C11-C12 -95°; O10-C11-C12-C13 154° | 0.010
4: C6-C7-C8-O9 178°; C7-C8-O10-C11 -180°; C8-O10-C11-C12 -79°; O10-C11-C12-C13 -77° | 0.012
5: C6-C7-C8-O9 -179°; C7-C8-O10-C11 179°; C8-O10-C11-C12 -180°; O10-C11-C12-C13 -82° | 0.016